Reaction enthalpies from bond strengths (calculated, isolated molecules, 298.15 K, bond dissociation enthalpies in kJ/mol, ±2 kJ/mol):

C=Cc1ccc2ccc(N)cc2n1 + ClCl -> C=CCl + Nc1ccc2ccc(Cl)nc2c1; broken C-C in C=Cc1ccc2ccc(N)cc2n1 464.5, Cl-Cl in ClCl 242.0; formed C-Cl in C=CCl 396.0, C-Cl in Nc1ccc2ccc(Cl)nc2c1 386.9; ΔH 706.5 - 782.9 = -76.4 kJ/mol

C=Cc1ccc2ccc(N)nc2c1 + C -> C=Cc1ccc2ccc(C)nc2c1 + N; broken C-N in C=Cc1ccc2ccc(N)nc2c1 439.5, C-H in C 438.0; formed C-C in C=Cc1ccc2ccc(C)nc2c1 414.8, N-H in N 448.6; ΔH 877.5 - 863.4 = 14.1 kJ/mol

C=Cc1ccc2ccc(OC)cc2n1 + [H][H] -> C=Cc1ccc2ccccc2n1 + CO; broken C-O in C=Cc1ccc2ccc(OC)cc2n1 432.1, H-H in [H][H] 435.4; formed C-H in C=Cc1ccc2ccccc2n1 471.5, O-H in CO 438.1; ΔH 867.5 - 909.6 = -42.1 kJ/mol

C=Cc1ccc2ccc(S)nc2c1 + OO -> C=C(O)c1ccc2ccc(S)nc2c1 + O; broken C-H in C=Cc1ccc2ccc(S)nc2c1 429.6, O-O in OO 209.5; formed C-O in C=C(O)c1ccc2ccc(S)nc2c1 427.8, H-O in O 496.4; ΔH 639.1 - 924.2 = -285.1 kJ/mol